Proton affinities, calculated (gas phase, 298.15 K, from a machine-learned potential, ±0.5 kcal/mol):

**C#Cc1cccc(S(=O)(=O)NCSC)c1**

ion formed: atom, proton affinity (kcal/mol)
C#Cc1cccc(S(=O)(=O)NC[SH+]C)c1: S, 200.9
C#Cc1cccc(S(=O)(=[OH+])NCSC)c1: O, 196.4

**O=C(OCBr)c1cccc(CO)c1**

OCc1cccc(C(=[OH+])OCBr)c1: O, 202.8
O=C(OCBr)c1cccc(C[OH2+])c1: O, 189.7

**Cc1ccc(C(C)C)nn1**

Cc1ccc(C(C)C)[nH+]n1: N, 229.9
Cc1ccc(C(C)C)n[nH+]1: N, 229.1

**C#CCC(N)C(=O)OC**

C#CCC([NH3+])C(=O)OC: N, 220.6
C#CCC(N)C(=[OH+])OC: O, 210.6

**CN(C)CC(=O)OCC(=O)O**

C[NH+](C)CC(=O)OCC(=O)O: N, 230.8

**CCOC(=O)NCO**

CCOC(=[OH+])NCO: O, 208.1
CC[OH+]C(=O)NCO: O, 187.0

**COP(=O)(O)OCc1ccc(C#N)cc1**

COP(O)(=[OH+])OCc1ccc(C#N)cc1: O, 207.4
COP(=O)(O)OCc1ccc(C#[NH+])cc1: N, 196.3
C[OH+]P(=O)(O)OCc1ccc(C#N)cc1: O, 181.2
COP(=O)(O)[OH+]Cc1ccc(C#N)cc1: O, 179.8
COP(=O)([OH2+])OCc1ccc(C#N)cc1: O, 176.4

**CC(=O)OCCC(C)C(C)(C)C**

CC(=[OH+])OCCC(C)C(C)(C)C: O, 201.2
CC(=O)[OH+]CCC(C)C(C)(C)C: O, 185.2